Dissociation curves, computed (gas phase, molecules kept rigid in the shapes that they have in contact, zero with the same shapes far apart, ±0.4 kJ/mol)

**N#C[C@@H](F)CCl and C1CO1 (ethylene oxide), Cl···C**

distance (Å),energy (kJ/mol)
3.24,-12
3.44,-23
3.64,-25
3.84,-24
4.04,-21
4.34,-16
4.64,-13
5.14,-8
5.64,-5
6.64,-2
7.64,-1
9.64,0

**C (methane) and c1cc[nH]c1 (pyrrole), C···C**

distance (Å),energy (kJ/mol)
3.30,-2
3.50,-6
3.70,-7
3.90,-6
4.10,-5
4.40,-4
4.70,-3
5.20,-2
5.70,-1
6.70,0
7.70,0
9.70,0

**FC(F)/C=C/Br and Oc1ccccc1 (phenol), Br···C**

distance (Å),energy (kJ/mol)
3.64,-16
3.84,-28
4.04,-31
4.24,-29
4.44,-26
4.74,-21
5.04,-16
5.54,-10
6.04,-6
7.04,-3
8.04,-1
10.04,0